**Reaction thermochemistry, computed (isolated molecules, 298.15 K, machine-learned potential, ±3 kJ/mol)**

| reaction | type | heat of reaction (kJ/mol) | ΔG (kJ/mol) |
| --- | --- | --- | --- |
| CC(C)CC(=O)C=CC(Cl)S(C)(=O)=O + hydrogen chloride, Cl ⇌ CC(C)CC(=O)C=CCS(C)(=O)=O + chlorine, ClCl | reverse of the chlorination of a saturated carbon | 100 | 99 |
| CC(C)CC(C=CCS(C)(=O)=O)=NO + water, O ⇌ CC(C)CC(=O)C=CCS(C)(=O)=O + hydroxylamine, NO | reverse of the oxime formation | 50 | 45 |
| CC(C)CC(=O)C=CCN + 2 water, O ⇌ CC(C)CC(=O)C=CC[N+](=O)[O-] + 3 hydrogen, [H][H] | reverse of the reduction of the nitro group with hydrogen | 440 | 426 |
| CC(C)CC(=O)CC(O)C[N+](=O)[O-] ⇌ CC(C)CC(=O)C=CC[N+](=O)[O-] + water, O | reverse of the addition of water to the C=C bond | 55 | 5 |
| ethane, CC + CCCC=CC(=O)CC(=O)O ⇌ CC(C)CC=CC(=O)CC(=O)O + methane, C | reverse of the exchange of groups with methane | -19 | -14 |
| COC(=O)CC(=O)C=CCC(C)C + water, O ⇌ CC(C)CC=CC(=O)CC(=O)O + methanol, CO | reverse of the esterification with methanol | 21 | 16 |
| CC(C)CC1CC=CCC1C(=O)CC=O ⇌ CC(C)CC=CC(=O)CC=O + 1,3-butadiene, C=CC=C | reverse of the Diels-Alder reaction with 1,3-butadiene | 150 | 87 |
| CC(C)CC=CC(=O)CC(=O)O + water, O ⇌ CC(C)CC=CC(=O)CC=O + hydrogen peroxide, OO | reverse of the oxidation of the C(=O)-H group with hydrogen peroxide | 369 | 362 |
| CC(=O)C=CCC(C)C + ethylamine, CCN ⇌ CC(C)CC=CC(=O)CCN + methane, C | reverse of the exchange of groups with methane | -16 | -5 |
| COC(O)(C=CCC(C)C)CCN ⇌ CC(C)CC=CC(=O)CCN + methanol, CO | reverse of the addition of methanol to the carbonyl group | 14 | -42 |
| CC(C)CC=CC(O)CCO ⇌ CC(C)CC=CC(=O)CCO + hydrogen, [H][H] | reverse of the hydrogenation of the C=O bond | 40 | 4 |
| CC(C)CC1CC=CCC1C(=O)CCO ⇌ CC(C)CC=CC(=O)CCO + 1,3-butadiene, C=CC=C | reverse of the Diels-Alder reaction with 1,3-butadiene | 154 | 89 |